**Reaction enthalpies from bond strengths, calculated (isolated molecules, 298.15 K, bond dissociation enthalpies in kJ/mol, ±2 kJ/mol)**

CCC(C)P(C)C + ammonia (N) → methylamine (CN) + CCCP(C)C: ΔH 46 kJ/mol
  broken: C-C in CCC(C)P(C)C 349, N-H in ammonia (N) 449
  formed: C-N in methylamine (CN) 352, C-H in CCCP(C)C 400

COc1cccnc1C(C)(C)C + hydrogen sulfide (S) → CC(C)(C)S + 3-methoxypyridine (COc1cccnc1): ΔH 18 kJ/mol
  broken: C-C in COc1cccnc1C(C)(C)C 384, S-H in hydrogen sulfide (S) 380
  formed: C-S in CC(C)(C)S 305, C-H in 3-methoxypyridine (COc1cccnc1) 441